**Conformers of COc1nnsc1/N=N/c1cccc(N(C)c2ccccc2)c1, calculated (gas phase, atoms numbered as in the SMILES, hydrogens last, machine-learned potential, ±0.4 kJ/mol)**

conformer,shape,relative energy (kJ/mol)
1,C1-O2-C3-N4 -2°; S6-C7-N8-N9 0°; N8-N9-C10-C11 177°; C13-C14-N15-C16 -116°; C14-N15-C17-C18 -141°,0.0
2,C1-O2-C3-N4 1°; S6-C7-N8-N9 0°; N8-N9-C10-C11 -179°; C13-C14-N15-C16 -12°; C14-N15-C17-C18 -59°,0.6
3,C1-O2-C3-N4 1°; S6-C7-N8-N9 0°; N8-N9-C10-C11 -1°; C13-C14-N15-C16 120°; C14-N15-C17-C18 142°,0.9
4,C1-O2-C3-N4 -1°; S6-C7-N8-N9 0°; N8-N9-C10-C11 0°; C13-C14-N15-C16 -64°; C14-N15-C17-C18 -40°,1.0